Proton affinities (computed, gas phase, 298.15 K, machine-learned potential, ±2 kJ/mol)

**CCC(CCC=O)C(=O)OC**

ion formed: atom, proton affinity (kJ/mol)
- CCC(CCC=O)C(=[OH+])OC: O, 900.8

**O=C(O)CC[SiH2][SiH3]**

- OC(=[OH+])CC[SiH2][SiH3]: O, 807.0

**NCc1cccc(C2CC2)c1**

- [NH3+]Cc1cccc(C2CC2)c1: N, 932.4

**C#CCOCC(C)(C)C**

- C#CC[OH+]CC(C)(C)C: O, 821.2

**CCC=COC(C)=O**

- CCC=COC(C)=[OH+]: O, 827.1
- CCC=C[OH+]C(C)=O: O, 745.3

**C#CCC(C=C)SC=CCc1ccccc1**

- C#CCC(C=C)[SH+]C=CCc1ccccc1: S, 876.0

**NCc1cc(F)n[nH]1**

- NCc1cc(F)[nH+][nH]1: N, 900.6
- [NH3+]Cc1cc(F)n[nH]1: N, 865.4

**NC(Cl)Cl**

- [NH3+]C(Cl)Cl: N, 820.6

**COC(=O)N1CCC(C(=O)O)CC1=O**

- COC(=O)N1CCC(C(=O)O)CC1=[OH+]: O, 936.8
- COC(=[OH+])N1CCC(C(=O)O)CC1=O: O, 925.7
- COC(=O)N1CCC(C(O)=[OH+])CC1=O: O, 840.3

**O=Cc1ccc2c(Br)c[nH]c2c1**

- [OH+]=Cc1ccc2c(Br)c[nH]c2c1: O, 876.6

**CC(C)PCOC(F)(F)F**

- CC(C)[PH2+]COC(F)(F)F: P, 875.2
- CC(C)PC[OH+]C(F)(F)F: O, 711.5

**O=CCC(=O)c1ccnnc1**

- O=CCC(=O)c1ccn[nH+]c1: N, 912.5
- O=CCC(=O)c1cc[nH+]nc1: N, 910.0
- O=CCC(=[OH+])c1ccnnc1: O, 820.7